Conformers, computed (isolated molecules, atoms numbered as in the SMILES, hydrogens last, ±0.4 kJ/mol)

C(=C\[C@H]1CO1)/CCc1ccccc1:

{"conformer": "1", "shape": "C1-C2-C3-C4 -72°; C2-C1-C6-C7 -115°; C1-C6-C7-C8 62°; C6-C7-C8-C9 -100°", "energy_above_the_lowest_kj_per_mol": 0.0}
{"conformer": "2", "shape": "C1-C2-C3-C4 -71°; C2-C1-C6-C7 111°; C1-C6-C7-C8 -65°; C6-C7-C8-C9 -81°", "energy_above_the_lowest_kj_per_mol": 1.9}
{"conformer": "3", "shape": "C1-C2-C3-C4 -70°; C2-C1-C6-C7 -118°; C1-C6-C7-C8 -178°; C6-C7-C8-C9 -99°", "energy_above_the_lowest_kj_per_mol": 3.1}
{"conformer": "4", "shape": "C1-C2-C3-C4 -70°; C2-C1-C6-C7 -117°; C1-C6-C7-C8 -62°; C6-C7-C8-C9 -78°", "energy_above_the_lowest_kj_per_mol": 3.5}
{"conformer": "5", "shape": "C1-C2-C3-C4 37°; C2-C1-C6-C7 -112°; C1-C6-C7-C8 64°; C6-C7-C8-C9 78°", "energy_above_the_lowest_kj_per_mol": 8.4}

C(=C/[C@H]1CO1)/Cc1ccco1:

{"conformer": "1", "shape": "C1-C2-C3-C4 150°; C2-C1-C6-C7 86°; C1-C6-C7-C8 -17°", "energy_above_the_lowest_kj_per_mol": 0.0}
{"conformer": "2", "shape": "C1-C2-C3-C4 -81°; C2-C1-C6-C7 97°; C1-C6-C7-C8 -109°", "energy_above_the_lowest_kj_per_mol": 3.3}
{"conformer": "3", "shape": "C1-C2-C3-C4 56°; C2-C1-C6-C7 -111°; C1-C6-C7-C8 17°", "energy_above_the_lowest_kj_per_mol": 4.0}
{"conformer": "4", "shape": "C1-C2-C3-C4 -75°; C2-C1-C6-C7 102°; C1-C6-C7-C8 -11°", "energy_above_the_lowest_kj_per_mol": 4.4}
{"conformer": "5", "shape": "C1-C2-C3-C4 -95°; C2-C1-C6-C7 -119°; C1-C6-C7-C8 16°", "energy_above_the_lowest_kj_per_mol": 6.0}